Tautomeric equilibria, calculated (isolated molecules, 298.15 K, ±0.3 to 0.8 kcal/mol)

tautomer A	tautomer B	ΔH (A to B) (kcal/mol)	ΔG (A to B) (kcal/mol)	B at equilibrium (%)
CC(=O)NC=Cc1ccncc1	C=C(O)N=CCc1ccncc1	24.7	25.6	<1
CC(=O)NC=Cc1ccncc1	CC(O)=NC=Cc1ccncc1	11.6	11.7	<1
CC(=O)NC=Cc1ccncc1	CC(=O)N=CC=C1C=CNC=C1	19.6	19.8	<1
CC(=O)NC=Cc1ccncc1	CC(=O)N=CCc1ccncc1	10.0	10.1	<1
CC(=O)Oc1cc(C(C)C)cc(C2CC2)c1	C=C(O)Oc1cc(C(C)C)cc(C2CC2)c1	25.1	25.6	<1
NC(=O)C1CCCC(C2CC2)N1	N=C(O)C1CCCC(C2CC2)N1	12.1	12.4	<1
NC(=O)C1CCCC(C2CC2)N1	NC(O)=C1CCCC(C2CC2)N1	24.6	24.4	<1
C=CC=C(N)C=O	C=CCC(=N)C=O	7.9	7.4	<1
CC(=O)Nc1[nH]ncc1CC=NO	CC(O)=Nc1[nH]ncc1CCN=O	30.1	29.5	<1
CC(=O)Nc1[nH]ncc1CC=NO	CC(=O)N=C1NN=CC1CC=NO	18.5	17.9	<1
CC(=O)Nc1[nH]ncc1CC=NO	CC(=O)N=c1[nH][nH]cc1CCN=O	34.0	33.1	<1
CC(=O)Nc1[nH]ncc1CC=NO	C=C(O)Nc1n[nH]cc1CCN=O	41.4	41.3	<1
NCC1CC(Cc2ccccc2)OC1=O	NCC1=C(O)OC(Cc2ccccc2)C1	21.4	21.9	<1
C#CN1CC(C)CC1=O	C#CN1CC(C)C=C1O	23.9	23.8	<1
Cc1ccc(CSCC(=O)O)cc1	Cc1ccc(CSC=C(O)O)cc1	18.3	18.4	<1
N#Cc1cnc(N)nc1	N#Cc1cnc(=N)[nH]c1	17.6	17.4	<1
CC(=O)CCC(=O)OC(C)CCc1ccccc1	C=C(O)CCC(=O)OC(C)CCc1ccccc1	10.8	11.7	<1
CC(=O)CCC(=O)OC(C)CCc1ccccc1	CC(=O)CC=C(O)OC(C)CCc1ccccc1	26.5	27.1	<1
CC(=O)CCC(=O)OC(C)CCc1ccccc1	CC(O)=CC=C(O)OC(C)CCc1ccccc1	31.2	31.9	<1
CC(=O)CCC(=O)OC(C)CCc1ccccc1	CC(O)=CCC(=O)OC(C)CCc1ccccc1	10.6	11.3	<1
NCC1CCC1C(=O)O	NCC1CCC1=C(O)O	22.6	22.2	<1